Computed geometry (gas phase, Å, at the energy minimum)

13
C5H7Cl
C 0.5398 0.1576 -1.4935
H -1.5104 -0.6811 -1.6975
H 0.9762 1.1248 -1.2947
C 0.2065 -0.6977 -0.2963
C 0.5768 -0.2285 1.0574
C -0.2497 0.4374 1.8573
H 0.3290 -1.7619 -0.4492
H -1.4040 0.7960 -0.6436
H -1.2699 0.6783 1.6046
H 1.5812 -0.4422 1.4029
Cl 0.2238 0.9991 3.4213
C -0.8920 -0.0459 -1.0829
H 0.8928 -0.3358 -2.3857

Structure: Cl/C=C/C1CC1